## Bond dissociation enthalpies (calculated, isolated molecules, 298.15 K, machine-learned potential, ±0.4 kcal/mol)

### CC(S)CC(=O)O

| bond | radicals formed | bond dissociation enthalpy (kcal/mol) |
| --- | --- | --- |
| C-S | C[CH]CC(=O)O + sulfanyl radical, [SH] | 74.4 |
| C-C | C[CH]S + [CH2]C(=O)O | 80.5 |
| C-C | methyl radical, [CH3] + O=C(O)C[CH]S | 85.2 |
| S-H | CC([S])CC(=O)O + hydrogen atom, [H] | 88.5 |
| C-C | [CH2]C(C)S + O=[C]O | 92.5 |
| C-H | CC(S)[CH]C(=O)O + hydrogen atom, [H] | 93.4 |
| C-H | C[C](S)CC(=O)O + hydrogen atom, [H] | 94.4 |
| C-H | [CH2]C(S)CC(=O)O + hydrogen atom, [H] | 101.7 |
| C-O | CC(S)C[C]=O + hydroxyl radical, [OH] | 110.0 |
| O-H | CC(S)CC([O])=O + hydrogen atom, [H] | 110.5 |

### CC(S)CC(F)(F)F

| bond | radicals formed | bond dissociation enthalpy (kcal/mol) |
| --- | --- | --- |
| C-S | C[CH]CC(F)(F)F + sulfanyl radical, [SH] | 72.3 |
| C-C | methyl radical, [CH3] + FC(F)(F)C[CH]S | 83.4 |
| C-C | C[CH]S + [CH2]C(F)(F)F | 85.0 |
| S-H | CC([S])CC(F)(F)F + hydrogen atom, [H] | 88.0 |
| C-H | C[C](S)CC(F)(F)F + hydrogen atom, [H] | 92.0 |
| C-C | [CH2]C(C)S + F[C](F)F | 98.6 |
| C-H | CC(S)[CH]C(F)(F)F + hydrogen atom, [H] | 100.0 |
| C-H | [CH2]C(S)CC(F)(F)F + hydrogen atom, [H] | 100.7 |
| C-F | CC(S)C[C](F)F + fluorine atom, [F] | 126.8 |

### CC(S)CC(N)=O

| bond | radicals formed | bond dissociation enthalpy (kcal/mol) |
| --- | --- | --- |
| C-S | C[CH]CC(N)=O + sulfanyl radical, [SH] | 74.8 |
| C-C | C[CH]S + [CH2]C(N)=O | 81.3 |
| C-C | methyl radical, [CH3] + NC(=O)C[CH]S | 84.3 |
| C-C | [CH2]C(C)S + N[C]=O | 87.3 |
| S-H | CC([S])CC(N)=O + hydrogen atom, [H] | 88.7 |
| C-H | C[C](S)CC(N)=O + hydrogen atom, [H] | 93.2 |
| C-H | CC(S)[CH]C(N)=O + hydrogen atom, [H] | 93.7 |
| C-N | CC(S)C[C]=O + amino radical, [NH2] | 99.6 |
| C-H | [CH2]C(S)CC(N)=O + hydrogen atom, [H] | 101.8 |
| N-H | CC(S)CC([NH])=O + hydrogen atom, [H] | 112.9 |

### CC(S)CC1CC1

| bond | radicals formed | bond dissociation enthalpy (kcal/mol) |
| --- | --- | --- |
| C-S | C[CH]CC1CC1 + sulfanyl radical, [SH] | 74.3 |
| C-C | C[CH]S + [CH2]C1CC1 | 80.8 |
| C-C | methyl radical, [CH3] + S[CH]CC1CC1 | 83.9 |
| S-H | CC([S])CC1CC1 + hydrogen atom, [H] | 87.6 |
| C-H | C[C](S)CC1CC1 + hydrogen atom, [H] | 92.8 |
| C-H | CC(S)[CH]C1CC1 + hydrogen atom, [H] | 97.0 |
| C-C | [CH2]C(C)S + [CH]1CC1 | 97.7 |
| C-H | [CH2]C(S)CC1CC1 + hydrogen atom, [H] | 100.6 |
| C-H | CC(S)C[C]1CC1 + hydrogen atom, [H] | 106.2 |
| C-H | CC(S)CC1[CH]C1 + hydrogen atom, [H] | 108.8 |